# Enthalpies of isomers (calculated, isolated molecules, 298.15 K)

## C4H8S2 (±0.7 kJ/mol)

isomer	enthalpy above the lowest of these (kJ/mol)
CS/C=C\CS	0
CS/C=C/CS	3

## C11H14O4 (±1 kJ/mol)

isomer	enthalpy above the lowest of these (kJ/mol)
O[C@@H]([C@H]1CO1)[C@H](O)COc1ccccc1	0
O[C@H]([C@@H](O)COc1ccccc1)[C@H]1CO1	1
O[C@H]([C@H]1CO1)[C@H](O)COc1ccccc1	2
O[C@H]([C@H](O)COc1ccccc1)[C@@H]1CO1	3

## C7H8O3 (±1.9 kJ/mol)

isomer	enthalpy above the lowest of these (kJ/mol)
CC(C)C1=CC(=O)OC1=O	0
COC(=O)c1cocc1C	72
O=Cc1occc1CCO	128
O=CC[C@H](O)c1ccco1	136
C=CC(=O)CCC(=O)C=O	152
C#C[C@H]1CO[C@H](C(=O)O)C1	191
CC(=O)OCC=C=CC=O	192
COC(=O)C#CCC(C)=O	205
CC(=O)OCC#CCC=O	215
C#CCC(=O)/C=C(\O)OC	231
OCc1ccc([C@H]2CO2)o1	240
CC(=O)O[C@H]1C=C1C(C)=O	242

## C4H7N3S (±1.5 kJ/mol)

isomer	enthalpy above the lowest of these (kJ/mol)
CSc1c[nH]c(N)n1	0
CSc1nc(N)c[nH]1	8
NCc1c[nH]c(S)n1	19

## C13H12BrClF4N2O2 (±1.4 kJ/mol)

isomer	enthalpy above the lowest of these (kJ/mol)
C[C@](CBr)(c1cc(C(=O)CF)c(C(F)(F)F)cn1)[C@@H](Cl)C(N)=O	0
C[C@](CBr)(c1cc(C(=O)CF)c(C(F)(F)F)cn1)[C@H](Cl)C(N)=O	4

## C10H12ClNO (±1 kJ/mol)

isomer	enthalpy above the lowest of these (kJ/mol)
O/N=C(/CCl)CCc1ccccc1	0
O/N=C(\CCl)CCc1ccccc1	9

## C12H11ClO2 (±3 kJ/mol)

isomer	enthalpy above the lowest of these (kJ/mol)
O=C(O)C/C=C/C=C/c1ccc(Cl)cc1	0
C=C/C(O)=C/C(=O)Cc1ccc(Cl)cc1	28
CC(=O)O/C=C\C=C\c1ccc(Cl)cc1	30
COC(=O)/C=C/C=C/c1ccc(Cl)cc1	34
C=C/C=C/C(=O)OCc1ccc(Cl)cc1	51
CC(=O)/C=C/[C@H](C=O)c1ccc(Cl)cc1	61
CC#C[C@H](Cc1ccc(Cl)cc1)C(=O)O	72
C#CCC[C@H](C(=O)O)c1ccc(Cl)cc1	78
CC#CCOC(=O)Cc1ccc(Cl)cc1	118
O=C(/C=C/c1ccc(Cl)cc1)C[C@H]1CO1	145
C=CO[C@H](C=O)/C=C/c1ccc(Cl)cc1	155
C=C[C@H](C=O)O/C=C/c1ccc(Cl)cc1	162

## C5H6FN (±0.7 kJ/mol)

isomer	enthalpy above the lowest of these (kJ/mol)
C#C[C@H]1N[C@@H]1CF	0
C#C[C@H]1N[C@H]1CF	4